# Imine formation with methylamine with CN by substituent, computed (gas phase, 298.15 K, from a machine-learned potential, ±2 kJ/mol)

substituent: molecule | product | reaction enthalpy (kJ/mol)
carboxy: NCCC(=O)CC(=O)O | CN=C(CCN)CC(=O)O + O | -9
bromo: NCCC(=O)CBr | CN=C(CBr)CCN + O | -4
trifluoromethyl: NCCC(=O)CC(F)(F)F | CN=C(CCN)CC(F)(F)F + O | -1
isopropyl: CC(C)CC(=O)CCN | CN=C(CCN)CC(C)C + O | 2
methoxy: COCC(=O)CCN | CN=C(CCN)COC + O | 5
acetoxy: CC(=O)OCC(=O)CCN | CN=C(CCN)COC(C)=O + O | 7
amino: NCCC(=O)CN | CN=C(CN)CCN + O | 8
propargyl: C#CCCC(=O)CCN | C#CCCC(CCN)=NC + O | 12